# Calculated bond lengths and angles of CC(=O)C(=C=O)CCC#N (isolated molecules, atoms numbered as in the SMILES, hydrogens last)

bond	length (Å)
C1-C2	1.506
C2=O3	1.217
C2-C4	1.470
C4=C5	1.326
C5=O6	1.154
C4-C7	1.506
C7-C8	1.534
C8-C9	1.462
C9#N10	1.156
C1-H11	1.085
C1-H12	1.090
C1-H13	1.090
C7-H14	1.089
C7-H15	1.089
C8-H16	1.089
C8-H17	1.089

angle	value (degrees)
C1-C2-O3	122.3
C1-C2-C4	118.5
O3-C2-C4	119.2
C2-C4-C5	119.2
C2-C4-C7	119.4
C5-C4-C7	121.3
C4-C5-O6	178.8
C4-C7-C8	112.0
C7-C8-C9	111.0
C8-C9-N10	177.3